Calculated conformers of O=C1C[C@H](C2CC2)CN1Cc1ccccc1 (gas phase, atoms numbered as in the SMILES, hydrogens last, ±0.4 kJ/mol):

conformer: shape | ΔE (kJ/mol)
1: C3-C4-C5-C6 87°; C8-N9-C10-C11 -63°; N9-C10-C11-C12 112° | 0.0
2: C3-C4-C5-C6 88°; C8-N9-C10-C11 -66°; N9-C10-C11-C12 -74° | 0.0
3: C3-C4-C5-C6 89°; C8-N9-C10-C11 67°; N9-C10-C11-C12 -106° | 0.6
4: C3-C4-C5-C6 44°; C8-N9-C10-C11 -69°; N9-C10-C11-C12 -67° | 2.8
5: C3-C4-C5-C6 29°; C8-N9-C10-C11 -66°; N9-C10-C11-C12 105° | 3.8